# Bonds broken and formed (calculated, isolated molecules, 298.15 K, bond dissociation enthalpies in kcal/mol, ±0.5 kcal/mol)

COC(=O)C(Br)CO + hydrogen bromide (Br) -> OCC(Br)Br + methyl formate (COC=O): ΔH 12.0 kcal/mol
  broken: C-C in COC(=O)C(Br)CO 91.6, Br-H in hydrogen bromide (Br) 87.2
  formed: C-Br in OCC(Br)Br 67.4, C-H in methyl formate (COC=O) 99.4

2-vinylthiophene (C=Cc1cccs1) + water (O) -> 2-hydroxythiophene (Oc1cccs1) + ethylene (C=C): ΔH 19.4 kcal/mol
  broken: C-C in 2-vinylthiophene (C=Cc1cccs1) 121.9, O-H in water (O) 118.6
  formed: C-O in 2-hydroxythiophene (Oc1cccs1) 110.6, C-H in ethylene (C=C) 110.5

CBCC#N + ammonia (N) -> CBCN + hydrogen cyanide (C#N): ΔH 20.2 kcal/mol
  broken: C-C in CBCC#N 115.7, N-H in ammonia (N) 107.2
  formed: C-N in CBCN 76.4, C-H in hydrogen cyanide (C#N) 126.3